Conformers of C=C/C=C(/SC)C(=O)C#CC (calculated, gas phase, atoms numbered as in the SMILES, hydrogens last, ±0.1 kcal/mol)

conformer,shape,ΔE (kcal/mol)
1,C1-C2-C3-C4 179°; C3-C4-S5-C6 -129°; C3-C4-C7-O8 37°,0.00
2,C1-C2-C3-C4 178°; C3-C4-S5-C6 -132°; C3-C4-C7-O8 38°,0.02
3,C1-C2-C3-C4 180°; C3-C4-S5-C6 -143°; C3-C4-C7-O8 -147°,1.09
4,C1-C2-C3-C4 38°; C3-C4-S5-C6 -146°; C3-C4-C7-O8 -136°,4.26
5,C1-C2-C3-C4 38°; C3-C4-S5-C6 -146°; C3-C4-C7-O8 -136°,4.31